# Isomers, calculated (gas phase, 298.15 K)

## C14H28NP (±0.011 eV)

isomer: ΔH relative to the lowest isomer listed (eV)
- CP(C)[C@@H]1CCNC[C@H]2CCCCCC[C@@H]21: 0.000
- CP(C)[C@@H]1CCNC[C@@H]2CCCCCC[C@@H]21: 0.063
- CP(C)[C@@H]1CCNC[C@H]2CCCCCC[C@H]21: 0.090
- CP(C)[C@@H]1CCNC[C@@H]2CCCCCC[C@H]21: 0.151

## C5H6F3NO (±0.009 eV)

- C=CC/N=C/OC(F)(F)F: 0.000
- C=CC/N=C\OC(F)(F)F: 0.005

## C7H8O (±0.008 eV)

- C#C/C=C(\C)C(C)=O: 0.000
- C#C/C=C(/C)C(C)=O: 0.104

## C13H15NO3 (±0.03 eV)

- O=C1NC(=O)[C@@H](Cc2ccccc2)[C@@H]1CCO: 0.000
- Nc1ccc([C@@H]2CC[C@@H](CC(=O)O)C2=O)cc1: 0.182
- CC(=O)O[C@@H]1CC[C@@H](c2ccc(N)cc2)C1=O: 0.640
- COc1ccc([C@@H]2CC[C@H](C(N)=O)C2=O)cc1: 0.764
- CC(=O)N[C@@H]1CC[C@@H](Oc2ccccc2)C1=O: 1.022
- CC(=O)CCOCOCc1ccc(C#N)cc1: 2.003
- Nc1ccc(COCOCc2ccco2)cc1: 2.520
- O=C1CC[C@@H]([N+](=O)[O-])C[C@H]1Cc1ccccc1: 3.364
- O=C1CC[C@@H](Cc2ccccc2)C[C@@H]1[N+](=O)[O-]: 3.499
- CC[C@@H]1CC[C@@H](c2ccc([N+](=O)[O-])cc2)C1=O: 3.523
- COc1ccc(/C=N/OC(=O)CC2CC2)cc1: 3.732
- O=CC[C@@H](CC1CC1)c1ccc([N+](=O)[O-])cc1: 4.767